Enthalpies of isomers, computed (gas phase, 298.15 K)

C17H23N3O2S (±1 kcal/mol):

{"isomer": "O=C(N[C@@H]1CCc2ccccc2C1)N[C@@]12CCOC[C@@H]1SCN2", "delta_h_relative_to_the_lowest_isomer_listed_kcal_per_mol": 0.0}
{"isomer": "O=S(=O)(N[C@@H]1CC[C@@H]2CCCC[C@H]2C1)c1ccc2n[nH]cc2c1", "delta_h_relative_to_the_lowest_isomer_listed_kcal_per_mol": 17.7}
{"isomer": "CC[C@@H]1CCCN1CCc1ccnc2ccc(S(N)(=O)=O)cc12", "delta_h_relative_to_the_lowest_isomer_listed_kcal_per_mol": 20.4}
{"isomer": "c1csc(CNc2ncc(CO[C@@]34CCCC[C@H]3CCC4)o2)n1", "delta_h_relative_to_the_lowest_isomer_listed_kcal_per_mol": 30.5}
{"isomer": "C[C@@H](c1cncc2c1C[C@H]1CCS[C@@H]21)[C@@H]1CCN[C@H]([N+](=O)[O-])C1", "delta_h_relative_to_the_lowest_isomer_listed_kcal_per_mol": 70.8}

C14H22FN5OS2 (±0.3 kcal/mol):

{"isomer": "CS[C@@]12C[C@]1(N(C)c1nnc[nH]1)C[C@@H](NC(C)=O)C[C@@]2(F)SC", "delta_h_relative_to_the_lowest_isomer_listed_kcal_per_mol": 0.0}
{"isomer": "CS[C@@]12C[C@@]1(N(C)c1nnc[nH]1)C[C@H](NC(C)=O)C[C@@]2(F)SC", "delta_h_relative_to_the_lowest_isomer_listed_kcal_per_mol": 38.9}
{"isomer": "CS[C@@]12C[C@@]1(N(C)c1nnc[nH]1)C[C@H](NC(C)=O)C[C@]2(F)SC", "delta_h_relative_to_the_lowest_isomer_listed_kcal_per_mol": 39.5}
{"isomer": "CS[C@@]12C[C@@]1(N(C)c1nnc[nH]1)C[C@@H](NC(C)=O)C[C@@]2(F)SC", "delta_h_relative_to_the_lowest_isomer_listed_kcal_per_mol": 43.4}

C14H16O (±0.2 kcal/mol):

{"isomer": "C=C(C)/C=C/[C@@H](C=O)c1ccc(C)cc1", "delta_h_relative_to_the_lowest_isomer_listed_kcal_per_mol": 0.0}
{"isomer": "C=C(C)/C=C\\[C@@H](C=O)c1ccc(C)cc1", "delta_h_relative_to_the_lowest_isomer_listed_kcal_per_mol": 3.2}

C8H15ClOSi (±0.5 kcal/mol):

{"isomer": "C[Si](C)(C)/C=C/C(=O)CCCl", "delta_h_relative_to_the_lowest_isomer_listed_kcal_per_mol": 0.0}
{"isomer": "C=C(CO/C=C\\Cl)[Si](C)(C)C", "delta_h_relative_to_the_lowest_isomer_listed_kcal_per_mol": 26.3}
{"isomer": "C=C[C@@H](O/C=C\\Cl)[Si](C)(C)C", "delta_h_relative_to_the_lowest_isomer_listed_kcal_per_mol": 28.5}

C15H13F (±0.7 kcal/mol):

{"isomer": "Cc1cccc(/C=C/c2ccc(F)cc2)c1", "delta_h_relative_to_the_lowest_isomer_listed_kcal_per_mol": 0.0}
{"isomer": "C=C(C)c1cccc(-c2ccc(F)cc2)c1", "delta_h_relative_to_the_lowest_isomer_listed_kcal_per_mol": 0.9}
{"isomer": "FC/C=C/c1cccc(-c2ccccc2)c1", "delta_h_relative_to_the_lowest_isomer_listed_kcal_per_mol": 4.3}
{"isomer": "C=C[C@@H](c1ccccc1)c1ccc(F)cc1", "delta_h_relative_to_the_lowest_isomer_listed_kcal_per_mol": 8.8}
{"isomer": "CC#C/C=C/C=C/C=C/c1ccc(F)cc1", "delta_h_relative_to_the_lowest_isomer_listed_kcal_per_mol": 57.1}

C7H9F3N2O2 (±0.2 kcal/mol):

{"isomer": "CN(C)[C@@H]1C(=O)NC(=O)[C@H]1C(F)(F)F", "delta_h_relative_to_the_lowest_isomer_listed_kcal_per_mol": 0.0}
{"isomer": "CN(C)[C@@H]1C(=O)NC(=O)[C@@H]1C(F)(F)F", "delta_h_relative_to_the_lowest_isomer_listed_kcal_per_mol": 3.7}

C10H10F3NO (±0.2 kcal/mol):

{"isomer": "Cc1ccc(C/N=C\\OC(F)(F)F)cc1", "delta_h_relative_to_the_lowest_isomer_listed_kcal_per_mol": 0.0}
{"isomer": "Cc1ccc(C/N=C/OC(F)(F)F)cc1", "delta_h_relative_to_the_lowest_isomer_listed_kcal_per_mol": 0.0}

C10H18O3S (±0.2 kcal/mol):

{"isomer": "C1COCC[C@@H](OC[C@H]2COSC2)C1", "delta_h_relative_to_the_lowest_isomer_listed_kcal_per_mol": 0.0}
{"isomer": "C1COCC[C@@H](OC[C@@H]2COSC2)C1", "delta_h_relative_to_the_lowest_isomer_listed_kcal_per_mol": 0.2}